Relaxed molecules: calculated positions (Å); atoms in the order of the SMILES, hydrogens last

O=C(O)[C@@H](COc1ccccc1)C(F)F

Positions:
O1 -2.595 -2.363 0.594
C2 -1.738 -2.356 -0.246
O3 -1.990 -2.258 -1.564
C4 -0.251 -2.438 0.015
C5 0.425 -1.149 -0.424
O6 -0.199 -0.106 0.301
C7 0.221 1.170 0.049
C8 -0.444 2.171 0.755
C9 -0.089 3.496 0.565
C10 0.929 3.835 -0.327
C11 1.583 2.832 -1.024
C12 1.237 1.492 -0.844
C13 -0.003 -2.745 1.478
F14 -0.400 -4.014 1.741
F15 1.334 -2.690 1.724
H16 -2.948 -2.182 -1.656
H17 0.163 -3.259 -0.573
H18 1.492 -1.193 -0.199
H19 0.285 -1.008 -1.496
H20 -1.229 1.889 1.441
H21 -0.607 4.268 1.114
H22 1.203 4.869 -0.473
H23 2.374 3.080 -1.716
H24 1.762 0.728 -1.395
H25 -0.512 -2.070 2.159

Double bond: O1=C2
Aromatic bonds: C7:C8, C7:C12, C8:C9, C9:C10, C10:C11, C11:C12

Angles: O1–C2–O3 124°, O1–C2–C4 126°, O3–C2–C4 111°, C2–C4–C5 110°, C2–C4–C13 110°, C5–C4–C13 112°, C4–C5–O6 106°, C5–O6–C7 117°, O6–C7–C8 115°, O6–C7–C12 124°, C8–C7–C12 121°, C7–C8–C9 120°, C8–C9–C10 120°, C9–C10–C11 119°, C10–C11–C12 121°, C7–C12–C11 119°, C4–C13–F14 109°, C4–C13–F15 109°, F14–C13–F15 107°

C4 [C@@H]: H17, C5, C13 clockwise seen from C2

C#CC/C=C/C=C\C(=C)C

Positions:
C1 2.079 -2.901 0.695
C2 2.261 -1.891 1.327
C3 2.473 -0.660 2.084
C4 1.546 0.464 1.711
C5 0.597 0.401 0.768
C6 -0.258 1.535 0.467
C7 -1.250 1.653 -0.442
C8 -1.789 0.702 -1.411
C9 -2.797 1.110 -2.201
C10 -1.251 -0.694 -1.542
H11 1.928 -3.796 0.145
H12 2.369 -0.876 3.150
H13 3.507 -0.334 1.946
H14 1.686 1.384 2.270
H15 0.477 -0.524 0.227
H16 -0.061 2.416 1.069
H17 -1.744 2.618 -0.469
H18 -3.235 0.449 -2.937
H19 -3.199 2.110 -2.123
H20 -1.360 -1.249 -0.610
H21 -0.192 -0.688 -1.800
H22 -1.789 -1.228 -2.322

Double bonds: C4=C5, C6=C7, C8=C9
Triple bond: C1#C2

Angles: C1–C2–C3 179°, C2–C3–C4 114°, C3–C4–C5 125°, C4–C5–C6 122°, C5–C6–C7 130°, C6–C7–C8 131°, C7–C8–C9 118°, C7–C8–C10 122°, C9–C8–C10 120°

C4=C5 E: C3 and C6 on opposite sides
C6=C7 Z: C5 and C8 on the same side

[SiH3]/C=C\C1CC1

Positions:
Si1 1.919 1.317 -1.158
C2 0.086 1.113 -1.370
C3 -0.696 0.338 -0.602
C4 -0.245 -0.478 0.533
C5 -0.939 -1.795 0.795
C6 -1.170 -0.641 1.716
H7 2.610 0.011 -1.128
H8 2.449 2.105 -2.288
H9 2.246 2.023 0.099
H10 -0.400 1.658 -2.172
H11 -1.764 0.285 -0.807
H12 0.813 -0.447 0.758
H13 -0.330 -2.614 1.144
H14 -1.733 -2.069 0.118
H15 -0.722 -0.671 2.698
H16 -2.122 -0.135 1.662

Double bond: C2=C3

Angles: Si1–C2–C3 125°, C2–C3–C4 126°, C3–C4–C5 118°, C3–C4–C6 118°, C5–C4–C6 59°, C4–C5–C6 60°, C4–C6–C5 60°

C2=C3 Z: Si1 and C4 on the same side

N#CC[C@@H]1C[C@@H]1/C=C/c1ccccc1

Positions:
N1 2.502 -0.152 3.069
C2 1.687 -0.906 2.746
C3 0.622 -1.826 2.337
C4 -0.731 -1.345 2.800
C5 -1.932 -1.637 1.946
C6 -1.418 -0.229 2.041
C7 -0.717 0.436 0.919
C8 -0.790 0.066 -0.365
C9 -0.044 0.678 -1.471
C10 1.124 1.421 -1.264
C11 1.795 1.992 -2.336
C12 1.319 1.827 -3.635
C13 0.169 1.078 -3.854
C14 -0.503 0.505 -2.780
H15 0.841 -2.816 2.737
H16 0.647 -1.897 1.250
H17 -0.870 -1.346 3.871
H18 -1.756 -2.177 1.027
H19 -2.864 -1.872 2.437
H20 -1.991 0.438 2.672
H21 -0.089 1.275 1.196
H22 -1.465 -0.739 -0.639
H23 1.521 1.533 -0.266
H24 2.699 2.558 -2.160
H25 1.848 2.269 -4.467
H26 -0.205 0.938 -4.857
H27 -1.399 -0.077 -2.953

Double bond: C7=C8
Triple bond: N1#C2
Aromatic bonds: C9:C10, C9:C14, C10:C11, C11:C12, C12:C13, C13:C14

Angles: N1–C2–C3 178°, C2–C3–C4 111°, C3–C4–C5 119°, C3–C4–C6 119°, C5–C4–C6 60°, C4–C5–C6 61°, C4–C6–C5 60°, C4–C6–C7 120°, C5–C6–C7 122°, C6–C7–C8 125°, C7–C8–C9 125°, C8–C9–C10 122°, C8–C9–C14 119°, C10–C9–C14 119°, C9–C10–C11 121°, C10–C11–C12 120°, C11–C12–C13 120°, C12–C13–C14 120°, C9–C14–C13 121°

C7=C8 E: C6 and C9 on opposite sides

N#CC/C=C/[C@@H](O)B(O)O

Positions:
N1 -1.667 -3.446 -2.629
C2 -1.358 -2.343 -2.478
C3 -0.970 -0.947 -2.256
C4 -0.870 -0.629 -0.791
C5 0.237 -0.160 -0.217
C6 0.335 0.189 1.235
O7 1.394 -0.550 1.867
B8 0.671 1.723 1.484
O9 -0.166 2.666 0.980
O10 1.772 2.075 2.190
H11 -0.019 -0.765 -2.753
H12 -1.718 -0.314 -2.737
H13 -1.762 -0.791 -0.197
H14 1.135 -0.014 -0.810
H15 -0.623 -0.044 1.714
H16 1.243 -1.486 1.724
H17 0.120 3.555 1.202
H18 2.244 1.284 2.471

Double bond: C4=C5
Triple bond: N1#C2

Angles: N1–C2–C3 179°, C2–C3–C4 112°, C3–C4–C5 123°, C4–C5–C6 124°, C5–C6–O7 111°, C5–C6–B8 113°, O7–C6–B8 106°, C6–B8–O9 119°, C6–B8–O10 120°, O9–B8–O10 121°

C6 [C@@H]: H15, O7, B8 clockwise seen from C5
C4=C5 E: C3 and C6 on opposite sides

COC(=O)/C=C(\O)Cc1ccc(C)cc1

Positions:
C1 -2.304 4.001 -1.726
O2 -1.669 2.794 -1.296
C3 -1.062 2.871 -0.107
O4 -1.061 3.905 0.555
C5 -0.428 1.634 0.294
C6 0.226 1.567 1.478
O7 0.322 2.596 2.321
C8 0.920 0.346 2.003
C9 0.866 -0.849 1.096
C10 1.842 -1.049 0.123
C11 1.774 -2.137 -0.740
C12 0.731 -3.057 -0.653
C13 0.679 -4.254 -1.560
C14 -0.247 -2.852 0.320
C15 -0.179 -1.765 1.183
H16 -1.577 4.804 -1.806
H17 -3.080 4.293 -1.023
H18 -2.731 3.773 -2.695
H19 -0.480 0.778 -0.355
H20 -0.157 3.347 1.901
H21 1.955 0.630 2.205
H22 0.472 0.116 2.973
H23 2.660 -0.345 0.036
H24 2.542 -2.272 -1.491
H25 -0.348 -4.566 -1.740
H26 1.146 -4.038 -2.519
H27 1.208 -5.099 -1.116
H28 -1.068 -3.552 0.404
H29 -0.951 -1.623 1.930

Double bonds: C3=O4, C5=C6
Aromatic bonds: C9:C10, C9:C15, C10:C11, C11:C12, C12:C14, C14:C15

Angles: C1–O2–C3 115°, O2–C3–O4 122°, O2–C3–C5 113°, O4–C3–C5 125°, C3–C5–C6 120°, C5–C6–O7 123°, C5–C6–C8 125°, O7–C6–C8 112°, C6–C8–C9 115°, C8–C9–C10 121°, C8–C9–C15 121°, C10–C9–C15 118°, C9–C10–C11 121°, C10–C11–C12 121°, C11–C12–C13 121°, C11–C12–C14 118°, C13–C12–C14 121°, C12–C14–C15 121°, C9–C15–C14 121°

C5=C6 Z: C3 and O7 on the same side

NC(N)Cc1ccc([N+](=O)[O-])cc1

Positions:
N1 1.560 -2.084 0.987
C2 0.125 -2.345 0.942
N3 -0.448 -2.731 -0.342
C4 -0.627 -1.125 1.485
C5 -0.451 0.098 0.630
C6 -1.330 0.364 -0.424
C7 -1.156 1.474 -1.240
C8 -0.086 2.319 -0.986
N9 0.109 3.493 -1.844
O10 1.067 4.215 -1.607
O11 -0.697 3.678 -2.744
C12 0.804 2.092 0.052
C13 0.612 0.978 0.857
H14 1.806 -1.368 0.313
H15 2.074 -2.917 0.730
H16 -0.062 -3.171 1.627
H17 -0.028 -3.592 -0.669
H18 -0.251 -2.024 -1.041
H19 -1.684 -1.381 1.545
H20 -0.258 -0.924 2.490
H21 -2.160 -0.306 -0.601
H22 -1.828 1.694 -2.053
H23 1.617 2.780 0.217
H24 1.291 0.785 1.676

Double bond: N9=O10
Aromatic bonds: C5:C6, C5:C13, C6:C7, C7:C8, C8:C12, C12:C13

Angles: N1–C2–N3 117°, N1–C2–C4 109°, N3–C2–C4 109°, C2–C4–C5 113°, C4–C5–C6 121°, C4–C5–C13 121°, C6–C5–C13 119°, C5–C6–C7 121°, C6–C7–C8 118°, C7–C8–N9 119°, C7–C8–C12 122°, N9–C8–C12 119°, C8–N9–O10 118°, C8–N9–O11 118°, O10–N9–O11 125°, C8–C12–C13 118°, C5–C13–C12 121°

ClN1CC1

Positions:
Cl1 -0.865 -1.896 -0.709
N2 -0.798 -0.157 -0.578
C3 0.594 0.319 -0.469
C4 -0.265 0.262 0.732
H5 1.370 -0.424 -0.566
H6 0.764 1.258 -0.973
H7 -0.728 1.159 1.115
H8 -0.070 -0.521 1.449

Angles: Cl1–N2–C3 111°, Cl1–N2–C4 111°, C3–N2–C4 60°, N2–C3–C4 60°, N2–C4–C3 60°